**Computed geometry (isolated molecules, Å, at the energy minimum)**

COC/C=C\[C@H]1C[C@H]1P(C)C, C9H17OP

Rotational constants (GHz): 1.602, 0.480, 0.405

28
COC/C=C\[C@H]1C[C@H]1P(C)C C9H17OP
C -0.7067 2.9382 1.4854
O -0.8607 2.4384 2.7948
C -0.3813 1.1094 2.9189
C -1.2134 0.1348 2.1433
C -0.7805 -0.7489 1.2372
C 0.6170 -0.9693 0.8192
C 1.0268 -2.3240 0.3087
C 0.9589 -1.1694 -0.6530
P -0.3455 -1.1263 -1.9184
C -0.3551 0.6786 -2.2564
C 0.6500 -1.6950 -3.3532
H -1.3075 2.3761 0.7660
H -1.0372 3.9727 1.4981
H 0.3416 2.8979 1.1700
H -0.4346 0.8863 3.9842
H 0.6695 1.0685 2.6155
H -2.2765 0.1794 2.3517
H -1.5156 -1.3819 0.7523
H 1.3736 -0.4380 1.3766
H 0.2462 -3.0689 0.2363
H 1.9983 -2.7010 0.5896
H 1.9123 -0.7432 -0.9497
H -0.9813 0.8854 -3.1238
H 0.6489 1.0640 -2.4425
H -0.7813 1.1972 -1.3980
H 0.9068 -2.7455 -3.2240
H 0.0596 -1.6006 -4.2642
H 1.5677 -1.1150 -3.4646

COC/C=C\[C@H]1C[C@@H]1P(C)C, C9H17OP

Rotational constants (GHz): 1.544, 0.487, 0.398

28
COC/C=C\[C@H]1C[C@@H]1P(C)C C9H17OP
C -0.2031 1.4879 2.6874
O 0.5870 0.7356 3.5803
C 1.3689 -0.2395 2.9071
C 0.5353 -1.3633 2.3721
C 0.3178 -1.6449 1.0823
C 0.8439 -0.9199 -0.0860
C 1.1008 -1.6772 -1.3596
C -0.0747 -0.7429 -1.2844
P 0.0022 0.8356 -2.1727
C -0.8962 0.3668 -3.7044
C -1.3456 1.7308 -1.3032
H 0.4242 2.0111 1.9567
H -0.7453 2.2193 3.2796
H -0.9158 0.8582 2.1481
H 2.0641 -0.6161 3.6559
H 1.9525 0.2385 2.1147
H 0.0518 -1.9792 3.1211
H -0.3204 -2.4914 0.8456
H 1.5096 -0.0904 0.1056
H 0.8968 -2.7379 -1.3523
H 1.9490 -1.3732 -1.9559
H -1.0506 -1.2099 -1.1919
H -0.2853 -0.3220 -4.2862
H -1.8541 -0.1065 -3.4838
H -1.0725 1.2557 -4.3094
H -2.2683 1.1488 -1.2763
H -1.0338 1.9489 -0.2824
H -1.5382 2.6770 -1.8078

COC/C=C/[C@H]1C[C@H]1[S@@](C)=O, C8H14O2S

Rotational constants (GHz): 1.779, 0.447, 0.394

25
COC/C=C/[C@H]1C[C@H]1[S@@](C)=O C8H14O2S
C -0.3596 -1.4405 3.3373
O -1.7059 -1.7356 3.0344
C -2.2286 -0.8833 2.0301
C -1.6281 -1.1377 0.6832
C -0.9840 -0.2042 -0.0198
C -0.4218 -0.4497 -1.3623
C -0.3484 0.6728 -2.3706
C 0.9127 0.1186 -1.7898
S 1.8541 1.1438 -0.6610
C 2.9058 1.8639 -1.9266
O 0.9583 2.2369 -0.2059
H 0.2949 -1.6037 2.4780
H -0.2508 -0.4013 3.6635
H -0.0649 -2.1033 4.1457
H -2.0792 0.1668 2.3084
H -3.2991 -1.0854 2.0139
H -1.7364 -2.1431 0.2878
H -0.8621 0.7931 0.3878
H -0.6234 -1.4357 -1.7606
H -0.5724 0.4618 -3.4049
H -0.6355 1.6492 -2.0034
H 1.5488 -0.5155 -2.3937
H 2.2698 2.3425 -2.6685
H 3.5251 1.0885 -2.3742
H 3.5308 2.6012 -1.4291

COC/C=C/[C@H]1C[C@@H]1[S@](C)=O, C8H14O2S

Rotational constants (GHz): 2.396, 0.349, 0.329

25
COC/C=C/[C@H]1C[C@@H]1[S@](C)=O C8H14O2S
C -2.5514 0.3790 -2.5559
O -3.1765 1.2681 -1.6578
C -2.2504 2.1289 -1.0189
C -1.3683 1.4106 -0.0457
C -0.0371 1.4044 -0.1255
C 0.8767 0.7062 0.8061
C 0.4197 -0.4162 1.6894
C 1.2845 -0.7112 0.4994
S 3.0007 -1.1280 0.7774
C 2.7104 -2.8332 1.2569
O 3.4055 -0.4074 2.0100
H -1.8692 -0.3036 -2.0429
H -3.3393 -0.1945 -3.0350
H -1.9877 0.9252 -3.3193
H -2.8591 2.8701 -0.5026
H -1.6360 2.6456 -1.7659
H -1.8710 0.8796 0.7555
H 0.4397 1.9519 -0.9337
H 1.6766 1.3033 1.2285
H -0.6091 -0.7387 1.6400
H 0.8974 -0.4774 2.6569
H 0.8500 -1.1894 -0.3692
H 2.2742 -3.3730 0.4176
H 3.6751 -3.2611 1.5172
H 2.0448 -2.8391 2.1175

COC/C=C\[C@H]1C[C@H]1[S@](C)=O, C8H14O2S

Rotational constants (GHz): 2.046, 0.437, 0.405

25
COC/C=C\[C@H]1C[C@H]1[S@](C)=O C8H14O2S
C 3.5857 0.0883 -0.5760
O 3.2038 -1.2526 -0.3616
C 1.8799 -1.3581 0.1315
C 0.8581 -0.9674 -0.8920
C -0.0923 -0.0328 -0.7720
C -0.3091 0.8355 0.4033
C -0.9597 2.1846 0.2122
C -1.6976 1.1172 0.9507
S -3.2078 0.5029 0.2126
C -2.9506 -1.2310 0.6045
O -3.0870 0.6415 -1.2599
H 2.9626 0.5705 -1.3327
H 3.5198 0.6669 0.3520
H 4.6175 0.0745 -0.9141
H 1.7784 -0.7679 1.0482
H 1.7568 -2.4083 0.3962
H 0.9199 -1.5140 -1.8262
H -0.7819 0.1195 -1.5931
H 0.4450 0.7890 1.1760
H -0.5871 3.0307 0.7683
H -1.3202 2.3869 -0.7878
H -1.7980 1.2079 2.0250
H -3.8129 -1.7740 0.2264
H -2.8857 -1.3385 1.6864
H -2.0374 -1.5713 0.1220

COC/C=C\[C@H]1C[C@H]1[S@@](C)=O, C8H14O2S

Rotational constants (GHz): 1.501, 0.575, 0.492

25
COC/C=C\[C@H]1C[C@H]1[S@@](C)=O C8H14O2S
C 1.5123 -2.2428 -1.6364
O 1.0778 -1.5527 -0.4861
C 0.0401 -2.2590 0.1757
C -0.3709 -1.4874 1.3918
C -0.9975 -0.3081 1.3360
C -1.4109 0.3606 0.0856
C -2.3259 1.5533 0.1473
C -0.8971 1.7492 -0.2491
S 0.1910 2.5596 0.8971
C 1.6955 1.8327 0.2439
O 0.2182 3.9986 0.5441
H 1.9128 -3.2276 -1.3786
H 0.6929 -2.3752 -2.3501
H 2.2953 -1.6468 -2.0960
H -0.8044 -2.3914 -0.5132
H 0.3929 -3.2570 0.4540
H -0.1053 -1.8932 2.3583
H -1.2148 0.2122 2.2611
H -1.5005 -0.2824 -0.7789
H -3.0774 1.6728 -0.6173
H -2.6117 1.8923 1.1338
H -0.6663 1.9733 -1.2833
H 1.6350 0.7474 0.3167
H 1.7983 2.1513 -0.7925
H 2.5204 2.2204 0.8361